# Isomers, computed (isolated molecules, 298.15 K)

## C17H25ClFN3O (±1.4 kJ/mol)

isomer: relative enthalpy (kJ/mol)
CO[C@]1(CC#C[C@H]2CCN[C@H]3CC[C@H]3C2)CN[C@@H](Cl)[C@@H]2N[C@@]21F: 0
CO[C@]1(CC#C[C@H]2CCN[C@@H]3CC[C@H]3C2)CN[C@@H](Cl)[C@@H]2N[C@@]21F: 2
CO[C@]1(CC#C[C@@H]2CCN[C@H]3CC[C@@H]3C2)CN[C@H](Cl)[C@@H]2N[C@@]21F: 12

## C16H27N3 (±1.2 kJ/mol)

N[C@H]1C[C@H]2N[C@H]2[C@@H]1/N=C/[C@H]1CCCC[C@@H]2CCC[C@@H]21: 0
N[C@H]1C[C@H]2N[C@H]2[C@@H]1/N=C\[C@H]1CCCC[C@@H]2CCC[C@@H]21: 12
N[C@H]1C[C@H]2N[C@H]2[C@@H]1/N=C/[C@@H]1CCCC[C@@H]2CCC[C@@H]21: 14

## C17H26N3OP (±4 kJ/mol)

CP(C)c1cccc(NC(=O)N[C@H]2CN[C@H]3CCC[C@@H]3C2)c1: 0
CP(C)N1CCC(CC(=O)[C@H]2CCCc3cncnc32)CC1: 43
Cc1ccc(P(C)C)cc1/C=C/[C@H]1CNC[C@H](N)[C@@H]1/C=N/O: 271